Tautomeric equilibria, computed (isolated molecules, 298.15 K, from a machine-learned potential, ±0.6 kcal/mol)

tautomer A	tautomer B	ΔH (A to B) (kcal/mol)	ΔG (A to B) (kcal/mol)
Cc1ccc(C=CC(=O)CC(C)(C)C)cc1	Cc1ccc(C=CC(O)=CC(C)(C)C)cc1	10.5	10.4
O=Cc1cc(-c2ccccc2)[nH]n1	OC=C1C=C(c2ccccc2)N=N1	22.5	22.7
O=Cc1cc(-c2ccccc2)[nH]n1	O=CC1C=C(c2ccccc2)N=N1	31.1	30.6
O=Cc1cc(-c2ccccc2)[nH]n1	O=Cc1cc(-c2ccccc2)n[nH]1	-0.7	-0.7